Conformers (calculated, isolated molecules, atoms numbered as in the SMILES, hydrogens last, from a machine-learned potential, ±0.004 eV):

C[Si](C)(C)/C=C/C=C\C(F)F

conformer,shape,ΔE (eV)
1,C1-Si2-C5-C6 3°; C5-C6-C7-C8 -179°; C7-C8-C9-F10 122°,0.000
2,C1-Si2-C5-C6 -179°; C5-C6-C7-C8 180°; C7-C8-C9-F10 -122°,0.052
3,C1-Si2-C5-C6 122°; C5-C6-C7-C8 -41°; C7-C8-C9-F10 -143°,0.076
4,C1-Si2-C5-C6 -118°; C5-C6-C7-C8 -49°; C7-C8-C9-F10 -55°,0.231
5,C1-Si2-C5-C6 -124°; C5-C6-C7-C8 41°; C7-C8-C9-F10 35°,0.249

C[Si](C)(C)/C=C\C=C/C(F)F

conformer,shape,ΔE (eV)
1,C1-Si2-C5-C6 -180°; C5-C6-C7-C8 -180°; C7-C8-C9-F10 -122°,0.000
2,C1-Si2-C5-C6 178°; C5-C6-C7-C8 -178°; C7-C8-C9-F10 -119°,0.000
3,C1-Si2-C5-C6 -133°; C5-C6-C7-C8 -65°; C7-C8-C9-F10 120°,0.101

C[Si](C)(C)/C=C\C=C\C(F)F

conformer,shape,ΔE (eV)
1,C1-Si2-C5-C6 -180°; C5-C6-C7-C8 180°; C7-C8-C9-F10 -122°,0.000
2,C1-Si2-C5-C6 150°; C5-C6-C7-C8 45°; C7-C8-C9-F10 -123°,0.138
3,C1-Si2-C5-C6 -148°; C5-C6-C7-C8 -45°; C7-C8-C9-F10 8°,0.183

C[Si](C)(C)/C=C/C=C/C1CC1

conformer,shape,ΔE (eV)
1,C1-Si2-C5-C6 -121°; C5-C6-C7-C8 179°; C7-C8-C9-C10 -89°,0.000
2,C1-Si2-C5-C6 -120°; C5-C6-C7-C8 -31°; C7-C8-C9-C10 -19°,0.129
3,C1-Si2-C5-C6 -121°; C5-C6-C7-C8 -31°; C7-C8-C9-C10 -13°,0.158

C[Si](C)(C)/C=C/C=C\C1CC1

conformer,shape,ΔE (eV)
1,C1-Si2-C5-C6 -120°; C5-C6-C7-C8 180°; C7-C8-C9-C10 -125°,0.000
2,C1-Si2-C5-C6 0°; C5-C6-C7-C8 179°; C7-C8-C9-C10 36°,0.052
3,C1-Si2-C5-C6 -121°; C5-C6-C7-C8 40°; C7-C8-C9-C10 156°,0.053
4,C1-Si2-C5-C6 4°; C5-C6-C7-C8 -178°; C7-C8-C9-C10 -37°,0.054

C[Si](C)(C)/C=C/C=C/[C@H]1CO1

conformer,shape,ΔE (eV)
1,C1-Si2-C5-C6 -121°; C5-C6-C7-C8 180°; C7-C8-C9-C10 151°,0.000
2,C1-Si2-C5-C6 -122°; C5-C6-C7-C8 180°; C7-C8-C9-C10 -68°,0.028
3,C1-Si2-C5-C6 5°; C5-C6-C7-C8 -178°; C7-C8-C9-C10 -65°,0.030
4,C1-Si2-C5-C6 118°; C5-C6-C7-C8 27°; C7-C8-C9-C10 152°,0.128
5,C1-Si2-C5-C6 -125°; C5-C6-C7-C8 28°; C7-C8-C9-C10 32°,0.231